**Computed tautomers (isolated molecules, 298.15 K, ±0.9 to 2 kJ/mol)**

tautomer A	tautomer B	ΔH (A to B) (kJ/mol)	ΔG (A to B) (kJ/mol)	B at equilibrium (%)
COC(=O)c1ccc(NC(C)=O)o1	COC(=O)c1ccc(N=C(C)O)o1	28	31	<1
COC(=O)c1ccc(NC(C)=O)o1	COC(O)=C1C=CC(=NC(C)=O)O1	126	127	<1
COC(=O)c1ccc(NC(C)=O)o1	C=C(O)N=C1C=CC(=C(O)OC)O1	200	203	<1
COC(=O)c1ccc(NC(C)=O)o1	C=C(O)N=C1CC=C(C(=O)OC)O1	133	135	<1
CC(C)=N	C=C(C)N	17	18	<1
C=Cc1cc(C(C)C)nc(SC)n1	C=CC1=CC(=C(C)C)NC(SC)=N1	70	65	<1
C=Cc1cc(C(C)C)nc(SC)n1	C=CC1=CC(=C(C)C)N=C(SC)N1	72	67	<1
CC(=O)NC1CCC(=O)C(F)C1	CC(O)=NC1CCC(=O)C(F)C1	62	64	<1
CC(=O)NC1CCC(=O)C(F)C1	CC(=O)NC1CC=C(O)C(F)C1	30	30	<1
CC(=O)NC1CCC(=O)C(F)C1	CC(=O)NC1CCC(O)=C(F)C1	30	29	<1
CC(=O)NC1CCC(=O)C(F)C1	C=C(O)NC1CC=C(O)C(F)C1	136	138	<1